**Calculated electron affinities of radicals (gas phase, 298.15 K, machine-learned potential, ±2 kJ/mol)**

{"radical": "[O]C([SiH3])C(O)CC1CCC1", "anion": "[O-]C([SiH3])C(O)CC1CCC1", "electron_affinity_kj_per_mol": 235}
{"radical": "[O]C(CC1CCC1)C(O)[SiH3]", "anion": "[O-]C(CC1CCC1)C(O)[SiH3]", "electron_affinity_kj_per_mol": 274}